Electron affinities of radicals (calculated, isolated molecules, 298.15 K, ±0.5 kcal/mol)

radical: anion; electron affinity (kcal/mol)
- CCOC(=O)[C](C)N: CCOC(=O)[C-](C)N; 20.2
- CCOC(=O)C(C)[NH]: CCOC(=O)C(C)[NH-]; 27.2
- N#C[C]1CCC(C=O)C(C2CC2)C1: N#C[C-]1CCC(C=O)C(C2CC2)C1; 36.7
- C[CH]C(=O)NCC(F)(F)F: C[CH-]C(=O)NCC(F)(F)F; 39.1
- [O]CC(CC1CCC1)C1CCC1: [O-]CC(CC1CCC1)C1CCC1; 46.0
- N#CC1CC[C](C=O)C(C2CC2)C1: N#CC1CC[C-](C=O)C(C2CC2)C1; 47.4
- COOC(=O)[CH]CO: COOC(=O)[CH-]CO; 51.9
- COOC(=O)CC[O]: COOC(=O)CC[O-]; 55.0
- CC(C)([CH]C(=O)O)[N+](=O)[O-]: CC(C)([CH-]C(=O)O)[N+](=O)[O-]; 57.0
- [C]#CCC(=S)OC: [C-]#CCC(=S)OC; 73.4
- CCC(=O)[N]CC(F)(F)F: CCC(=O)[N-]CC(F)(F)F; 74.1
- CC(C)(CC([O])=O)[N+](=O)[O-]: CC(C)(CC(=O)[O-])[N+](=O)[O-]; 91.6